Calculated reaction energies (isolated molecules, 298.15 K, from a machine-learned potential, ±0.03 eV)

| reaction | type | heat of reaction (eV) | Gibbs energy of reaction (eV) |
| --- | --- | --- | --- |
| CC(=O)OC1CC(N)CCC1=O + ClCl ⇌ CC(=O)OC1CC(N)CC(Cl)C1=O + Cl | chlorination of a saturated carbon | -1.179 | -1.158 |
| NCCC=CC(=O)CCO + NO ⇌ NCCC=CC(CCO)=NO + O | oxime formation | -0.404 | -0.355 |
| CCOc1cccc(C(=O)Oc2cccc(C#N)n2)c1 + ClCl ⇌ CC(Cl)Oc1cccc(C(=O)Oc2cccc(C#N)n2)c1 + Cl | chlorination of a saturated carbon | -1.390 | -1.345 |
| COCCC(C)C#N + C ⇌ CCC#N + CCCOC | exchange of groups with methane | 0.217 | 0.119 |
| CSC1CCC([Si](C)(C)C)NC1 + ClCl ⇌ CSC1CNC([Si](C)(C)C)CC1Cl + Cl | chlorination of a saturated carbon | -1.364 | -1.316 |